Vibrations (computed, isolated molecules, harmonic):

C[C@@H](C[Si](C)(C)C)OC(=O)CC(F)(F)F, C9H17F3O2Si:

Frequencies (harmonic, cm-1): 19, 39, 47, 52, 70, 92, 120, 142, 148, 164, 169, 173, 194, 200, 213, 228, 240, 250, 292, 332, 349, 414, 440, 478, 536, 541, 600, 615, 662, 677, 681, 699, 707, 716, 775, 794, 800, 850, 865, 875, 877, 887, 942, 965, 988, 1022, 1092, 1112, 1158, 1183, 1233, 1246, 1265, 1287, 1290, 1294, 1299, 1338, 1378, 1382, 1406, 1414, 1449, 1458, 1460, 1461, 1470, 1473, 1474, 1478, 1495, 1508, 1800, 3018, 3024, 3027, 3031, 3042, 3064, 3087, 3103, 3106, 3106, 3107, 3110, 3116, 3124, 3132, 3134, 3169
Zero-point energy: 6.902 eV
Entropy at 298.15 K (vibrations below 60 cm^-1 counted as 60): 591.1 J/(mol K)
Rotational constants (GHz): 0.731, 0.338, 0.270

C[C@@H](C[Si](C)(C)C)OC(=O)COC(F)(F)F, C9H17F3O3Si:

Frequencies (harmonic, cm-1): 4, 17, 38, 50, 63, 85, 97, 121, 131, 147, 159, 168, 170, 196, 197, 211, 224, 234, 241, 260, 334, 381, 437, 438, 456, 491, 604, 613, 620, 634, 650, 675, 685, 695, 707, 717, 720, 775, 806, 855, 865, 876, 888, 913, 942, 984, 1020, 1038, 1091, 1122, 1158, 1194, 1233, 1246, 1260, 1285, 1289, 1290, 1296, 1314, 1352, 1382, 1395, 1414, 1425, 1451, 1458, 1460, 1463, 1470, 1473, 1479, 1495, 1498, 1507, 1792, 3021, 3026, 3026, 3030, 3046, 3067, 3074, 3090, 3106, 3106, 3108, 3109, 3110, 3128, 3130, 3131, 3136
Zero-point energy: 7.028 eV
Entropy at 298.15 K (vibrations below 60 cm^-1 counted as 60): 614.4 J/(mol K)
Rotational constants (GHz): 0.623, 0.271, 0.222

C[C@@H](C[Si](C)(C)C)OC(=O)C[SiH3], C8H20O2Si2:

Frequencies (harmonic, cm-1): 15, 27, 48, 53, 86, 98, 123, 137, 148, 162, 171, 189, 195, 208, 212, 229, 241, 254, 318, 409, 441, 472, 527, 549, 615, 636, 674, 681, 694, 706, 711, 721, 776, 798, 825, 846, 862, 874, 880, 896, 936, 946, 964, 970, 987, 1023, 1091, 1124, 1159, 1186, 1232, 1245, 1284, 1289, 1292, 1299, 1380, 1389, 1412, 1448, 1450, 1458, 1461, 1461, 1470, 1472, 1478, 1494, 1507, 1779, 2261, 2268, 2272, 3018, 3025, 3026, 3029, 3041, 3064, 3071, 3086, 3106, 3107, 3108, 3110, 3110, 3123, 3124, 3131, 3139
Zero-point energy: 7.154 eV
Entropy at 298.15 K (vibrations below 60 cm^-1 counted as 60): 572.2 J/(mol K)
Rotational constants (GHz): 1.110, 0.366, 0.337

C[C@@H](C[Si](C)(C)C)OC(=O)Cc1cccs1, C12H20O2SSi:

Frequencies (harmonic, cm-1): 4, 32, 42, 50, 69, 80, 107, 130, 147, 161, 166, 174, 188, 197, 211, 225, 236, 243, 258, 285, 333, 408, 438, 473, 487, 546, 577, 615, 627, 675, 678, 689, 701, 706, 711, 719, 755, 776, 793, 809, 843, 853, 864, 872, 877, 888, 914, 936, 966, 982, 1025, 1061, 1093, 1098, 1150, 1157, 1201, 1232, 1247, 1266, 1288, 1289, 1296, 1308, 1333, 1382, 1389, 1403, 1412, 1447, 1456, 1460, 1461, 1468, 1472, 1473, 1477, 1484, 1495, 1507, 1581, 1783, 3015, 3022, 3023, 3026, 3043, 3060, 3071, 3087, 3102, 3104, 3105, 3107, 3108, 3124, 3127, 3129, 3135, 3207, 3225, 3253
Zero-point energy: 8.046 eV
Entropy at 298.15 K (vibrations below 60 cm^-1 counted as 60): 606.0 J/(mol K)
Rotational constants (GHz): 0.539, 0.342, 0.253

C[C@@H](Cc1ccc(C#N)cc1)OC(=O)C[S@@](C)=O, C13H15NO3S:

Frequencies (harmonic, cm-1): 24, 27, 54, 60, 66, 83, 95, 136, 148, 169, 203, 228, 234, 261, 268, 290, 331, 359, 397, 407, 411, 422, 435, 453, 549, 550, 581, 615, 656, 682, 699, 709, 765, 793, 814, 843, 858, 880, 892, 913, 919, 962, 977, 993, 998, 1019, 1041, 1053, 1093, 1104, 1136, 1150, 1178, 1202, 1220, 1227, 1233, 1245, 1322, 1322, 1336, 1341, 1353, 1386, 1404, 1428, 1448, 1450, 1460, 1468, 1484, 1495, 1507, 1551, 1611, 1660, 1777, 2279, 3047, 3048, 3050, 3087, 3096, 3103, 3130, 3141, 3152, 3161, 3172, 3176, 3194, 3207, 3208
Zero-point energy: 7.077 eV
Entropy at 298.15 K (vibrations below 60 cm^-1 counted as 60): 579.9 J/(mol K)
Rotational constants (GHz): 0.627, 0.211, 0.172